## Horse cut from different solids and heated, 1.5 ps at each temperature, calculated

cut from           atoms       300 K                         700 K                         1100 K                        1600 K                        2200 K
silver chloride    Ag25Cl25    loses its shape without heat  loses its shape without heat  loses its shape without heat  loses its shape without heat  loses its shape without heat
table salt         Na29Cl29    bends but holds               holds its shape               rearranges                    loses its order               loses its order
silicon            H70Si50     holds its shape               holds its shape               holds its shape               holds its shape               bends but holds
magnesium oxide    Mg26O26     holds its shape               holds its shape               bends but holds               rearranges                    loses its order
gallium nitride    Ga20N20     loses its shape without heat  loses its shape without heat  loses its shape without heat  loses its shape without heat  loses its shape without heat
copper             Cu66        loses its shape without heat  loses its shape without heat  loses its shape without heat  loses its shape without heat  loses its shape without heat
zinc oxide         Zn19O19     loses its shape without heat  loses its shape without heat  loses its shape without heat  loses its shape without heat  loses its shape without heat
zinc sulfide       Zn14S14     loses its shape without heat  loses its shape without heat  loses its shape without heat  loses its shape without heat  loses its shape without heat
calcium oxide      Ca30O30     holds its shape               holds its shape               holds its shape               holds its shape               rearranges
germanium          Ge53H62     holds its shape               holds its shape               holds its shape               holds its shape               loses a piece
potassium bromide  K27Br27     bends but holds               holds its shape               bends but holds               loses its order               loses its order
silicon carbide    C29H76Si30  holds its shape               holds its shape               holds its shape               holds its shape               bends but holds
diamond            C50H58      holds its shape               holds its shape               holds its shape               holds its shape               holds its shape
lithium fluoride   Li26F26     loses its shape without heat  loses its shape without heat  loses its shape without heat  loses its shape without heat  loses its shape without heat
copper chloride    Cu18Cl18    loses its shape without heat  loses its shape without heat  loses its shape without heat  loses its shape without heat  loses its shape without heat
gold               Au62        loses its shape without heat  loses its shape without heat  loses its shape without heat  loses its shape without heat  loses its shape without heat

## Ring cut from zinc oxide, Zn15O15, heated, 1.5 ps at each temperature

| temperature (K) | bonds left from before heating | pieces | outcome |
| --- | --- | --- | --- |
| 300 | 93% | 1 | bends but holds |
| 700 | 93% | 2 | loses a piece |
| 1100 | 97% | 1 | bends but holds |
| 1600 | 93% | 2 | loses a piece |
| 2200 | 93% | 2 | loses a piece |

Pieces at the end of 700 K: Zn14O15 and Zn

Relaxed (Å):
O -9.12 2.59 2.42
Zn -10.50 1.54 2.44
Zn -7.56 2.46 1.64
O -11.95 0.51 2.51
O -6.01 2.33 0.85
Zn -4.56 3.30 1.00
O -3.11 4.27 1.03
Zn -1.57 4.00 1.81
O -0.89 -9.92 -3.07
O -0.03 3.75 2.60
Zn 0.37 -9.03 -2.19
Zn 1.51 4.56 2.46
O 1.57 -8.18 -1.26
O 3.13 5.24 2.36
Zn 2.78 -7.00 -1.70
Zn 3.91 6.87 2.74
O 4.06 -5.87 -2.08
O 4.57 8.46 3.15
Zn 4.19 -4.15 -1.79
Zn 5.10 4.74 1.92
Zn 6.34 8.35 2.97
O 4.36 -2.42 -1.63
O 6.04 2.92 1.57
O 8.08 8.18 2.79
Zn 4.89 -1.46 -0.27
Zn 5.73 1.20 1.28
Zn 7.55 3.96 1.76
Zn 8.59 6.54 2.36
O 5.39 -0.50 1.10
O 9.05 4.88 1.95

## Stool cut from magnesium oxide, Mg19O19, heated, 1.5 ps at each temperature

{"temperature (K)": "300", "bonds left from before heating": "100%", "pieces": "1", "outcome": "bends but holds"}
{"temperature (K)": "700", "bonds left from before heating": "91%", "pieces": "1", "outcome": "bends but holds"}
{"temperature (K)": "1100", "bonds left from before heating": "87%", "pieces": "1", "outcome": "bends but holds"}
{"temperature (K)": "1600", "bonds left from before heating": "87%", "pieces": "1", "outcome": "bends but holds"}
{"temperature (K)": "2200", "bonds left from before heating": "82%", "pieces": "1", "outcome": "rearranges"}